Isomers, calculated (gas phase, 298.15 K)

C8H12FN (±0.2 kcal/mol)

isomer: enthalpy above the lowest of these (kcal/mol)
- CC#C/C=C/N(C)CCF: 0.0
- CC#C/C=C\N(C)CCF: 0.3

C14H12N2O2 (±0.3 kcal/mol)

- Nc1ccc(/C=C/c2cccc([N+](=O)[O-])c2)cc1: 0.0
- Nc1ccc(/C=C\c2cccc([N+](=O)[O-])c2)cc1: 3.0

C8H15OP (±0.2 kcal/mol)

- C=CCOC/C=C/P(C)C: 0.0
- C=CCOC/C=C\P(C)C: 1.3

C7H11FO (±0.4 kcal/mol)

- OC[C@@H]1CCC=C[C@@H]1F: 0.0
- O[C@@H]1C=CCC[C@H]1CF: 0.2
- OCC1=CCC[C@@H]1CF: 4.4
- COCC1=C[C@@H](CF)C1: 39.2
- COC[C@@H]1C=C(CF)C1: 39.7